# Reaction enthalpies from bond strengths, computed (gas phase, 298.15 K, bond dissociation enthalpies in kcal/mol, ±0.5 kcal/mol)

CSC=COCC=O + [H][H] -> C=COCC=O + CS
Broken: C-S in CSC=COCC=O 85.1, H-H in [H][H] 104.1
Formed: C-H in C=COCC=O 112.9, S-H in CS 86.1
ΔH = 189.2 - 199.0 = -9.8 kcal/mol

CSCOC=CS(C)=O + ClCl -> Cl + CSC(Cl)OC=CS(C)=O
Broken: H-C in CSCOC=CS(C)=O 94.8, Cl-Cl in ClCl 57.8
Formed: H-Cl in Cl 103.0, C-Cl in CSC(Cl)OC=CS(C)=O 77.0
ΔH = 152.6 - 180.0 = -27.4 kcal/mol

FC=COCBr + OO -> O + OC(=CF)OCBr
Broken: H-C in FC=COCBr 112.0, O-O in OO 50.1
Formed: H-O in O 118.6, C-O in OC(=CF)OCBr 113.6
ΔH = 162.1 - 232.2 = -70.1 kcal/mol

N#CC=COCB(O)O + Cl -> OB(O)CCl + N#CC=CO
Broken: C-O in N#CC=COCB(O)O 61.0, Cl-H in Cl 103.0
Formed: C-Cl in OB(O)CCl 81.1, O-H in N#CC=CO 87.2
ΔH = 164.0 - 168.3 = -4.3 kcal/mol